Geometry (calculated, gas phase, Å, at the energy minimum)

C#Cc1cccc2ccc(C3CC3)cc12, C15H12

Rotational constants (GHz): 1.093, 0.420, 0.311

27
C#Cc1cccc2ccc(C3CC3)cc12 C15H12
C 0.652 0.087 -2.451
C 0.345 -0.245 -1.096
H -0.474 -1.238 2.565
H -0.182 1.753 -0.492
C 0.169 -1.920 0.664
C -0.246 -0.959 1.545
C 0.909 -2.574 -1.605
H 0.270 -2.948 0.985
H 1.528 -2.983 -3.604
C 0.527 1.437 -2.906
C -0.381 0.394 1.139
C -0.087 0.727 -0.162
H 1.007 -3.598 -1.271
C -0.431 1.387 3.540
C 1.199 -2.231 -2.901
H 1.296 -0.627 -4.348
H 0.328 3.577 -3.636
C 0.420 2.577 -3.290
C 0.477 -1.593 -0.681
C 1.069 -0.896 -3.326
H -0.886 2.430 1.652
H -0.195 2.320 4.026
H -2.216 0.115 3.195
H 0.169 0.545 3.853
C -1.853 1.131 3.149
C -0.828 1.442 2.086
H -2.588 1.889 3.370

C#Cc1cccc2ccc(NC(C)=O)cc12, C14H11NO

Rotational constants (GHz): 1.036, 0.316, 0.243

27
C#Cc1cccc2ccc(NC(C)=O)cc12 C14H11NO
C 0.508 -0.972 -0.204
C -0.814 1.040 0.097
H 3.570 -4.359 0.163
H -2.389 -1.191 -1.945
C -0.010 2.906 1.513
C -2.161 3.045 0.385
H 3.647 -2.928 1.215
H -2.293 4.025 0.821
C -1.822 0.506 -0.746
H -3.750 0.840 -1.652
C -1.009 2.339 0.662
C -3.156 2.504 -0.453
C 3.479 -3.279 0.198
H 4.241 -2.844 -0.448
H 1.576 3.811 2.862
O 1.480 -3.613 -1.071
C -2.990 1.261 -1.007
C 2.114 -2.897 -0.323
N 1.688 -1.666 0.109
H -4.049 3.078 -0.655
C 0.839 3.379 2.231
C -0.493 -1.513 -1.048
H 2.314 -1.177 0.725
H -0.351 -2.490 -1.476
H 1.107 0.694 0.998
C -1.622 -0.779 -1.302
C 0.343 0.278 0.352

C#Cc1cccc2ccc(O)cc12, C12H8O

Rotational constants (GHz): 1.186, 0.759, 0.463

21
C#Cc1cccc2ccc(O)cc12 C12H8O
C 0.413 2.608 0.507
C -0.348 -1.470 -0.342
C -2.599 -2.221 -1.493
C 1.810 -2.032 0.610
C 0.604 -2.412 -0.006
H 2.266 1.938 1.306
C -0.116 -0.089 -0.066
O -1.665 3.238 -0.397
C 2.054 -0.711 0.885
H 2.539 -2.788 0.864
H -2.449 2.867 -0.809
H 0.581 3.655 0.713
H 2.979 -0.409 1.359
C -1.567 -1.880 -0.966
C -0.798 2.226 -0.111
H -1.993 0.622 -0.864
C -1.062 0.911 -0.393
H -3.500 -2.536 -1.958
C 1.104 0.283 0.555
H 0.410 -3.453 -0.223
C 1.337 1.654 0.830

C#Cc1cccc2ccc(OC)cc12, C13H10O

Rotational constants (GHz): 1.033, 0.607, 0.383

24
C#Cc1cccc2ccc(OC)cc12 C13H10O
C 1.308 0.768 -0.721
H -1.180 -1.603 3.004
H -1.297 -0.753 0.889
H 2.011 1.404 2.560
H 1.501 0.689 -4.118
C 0.111 0.035 -0.534
C 0.303 0.302 1.858
C -0.064 -0.219 -2.949
C -2.805 -1.834 -1.404
C 1.797 0.995 -2.027
C 1.988 1.259 0.425
H 2.713 1.559 -2.149
C 1.503 1.035 1.681
C 1.124 0.512 -3.121
C -1.269 -0.581 3.377
H -1.413 -0.595 4.451
H -0.596 -0.601 -3.808
H -2.121 -0.095 2.898
C -1.783 -1.205 -1.537
H -3.704 -2.390 -1.303
C -0.382 -0.191 0.776
O -0.077 0.147 3.151
H 2.903 1.819 0.288
C -0.571 -0.460 -1.686

C=Cc1ccc2cccc(-c3ccccc3)c2c1, C18H14

Rotational constants (GHz): 0.599, 0.329, 0.224

32
C=Cc1ccc2cccc(-c3ccccc3)c2c1 C18H14
C -0.032 -3.137 0.875
C -0.238 -2.423 -0.336
C -0.676 -4.416 -1.789
C 0.200 -0.330 0.853
H -2.459 2.617 -2.517
C 0.716 1.715 2.043
H 0.805 2.793 2.056
H -0.131 -4.213 0.889
C 0.735 3.581 -1.937
C 0.439 -1.062 2.046
C 0.038 1.916 -0.322
C -1.485 2.663 -2.051
H 1.258 1.503 4.121
H -0.721 4.134 -3.416
C -0.560 -3.098 -1.597
H -0.265 -0.507 -1.249
H -0.709 -2.436 -2.443
H -0.915 -4.809 -2.765
C -0.510 3.520 -2.553
C -1.212 1.867 -0.945
H -1.975 1.209 -0.550
C 0.817 -0.381 3.225
C 0.326 1.093 0.877
C 1.006 2.786 -0.829
H 0.473 -3.025 2.939
H 0.993 -0.953 4.127
H 1.497 4.243 -2.322
C 0.302 -2.475 2.023
C 0.965 0.982 3.220
H -0.537 -5.132 -0.992
C -0.122 -1.051 -0.325
H 1.978 2.827 -0.356

C=Cc1ccc2cccc(C#N)c2c1, C13H9N

Rotational constants (GHz): 1.159, 0.544, 0.370

23
C=Cc1ccc2cccc(C#N)c2c1 C13H9N
C 0.026 0.710 0.462
C -1.829 -1.406 -2.040
H 0.739 3.345 2.516
C 2.002 1.606 2.263
C -0.793 -0.969 -1.099
C 0.863 2.394 2.018
C 1.317 -1.314 0.047
H -2.659 -0.720 -2.159
H -1.823 0.842 -0.641
N -2.198 3.417 0.688
H 2.754 1.959 2.954
H -1.035 -3.271 -2.671
H 2.196 -1.914 0.242
H 3.029 -0.211 1.813
C -0.104 1.957 1.139
H -2.644 -2.771 -3.415
C -1.260 2.771 0.896
H 0.499 -2.696 -1.332
C 0.366 -1.748 -0.832
C 2.154 0.399 1.627
C -1.831 -2.543 -2.742
C 1.179 -0.072 0.719
C -0.945 0.237 -0.451